**Calculated heats of reaction (isolated molecules, 298.15 K, machine-learned potential, ±4 kJ/mol)**

| reaction | ΔH (kJ/mol) | ΔG (kJ/mol) |
| --- | --- | --- |
| C#CCC(C=C)OCC=CS(C)=O + bromine (BrBr) → C#CCC(OCC=CS(C)=O)C(Br)CBr | -110 | -56 |
| C#CCC(C=C)OCC=CS(C)=O + water (O) → C#CCC(C=C)OCC(O)CS(C)=O | -51 | 0 |
| C#CCC(C=C)OCC=CS(C)=O + hydrogen bromide (Br) → C#CCC(OCC=CS(C)=O)C(C)Br | -77 | -28 |
| C#CCC(C=C)OCC=CS(C)=O + water (O) → C#CCC(C=C)OCCC(O)S(C)=O | -53 | -4 |
| N#CCC(=C=O)Cc1ccc([N+](=O)[O-])cc1 + nitric acid (O[N+](=O)[O-]) → N#CCC(=C=O)Cc1ccc([N+](=O)[O-])c([N+](=O)[O-])c1 + water (O) | -79 | -71 |
| N#CCC(=C=O)Cc1ccc([N+](=O)[O-])cc1 + methane (C) → CC(=C=O)CC#N + Cc1ccc([N+](=O)[O-])cc1 | 11 | -4 |
| N#CCC(=C=O)Cc1ccc([N+](=O)[O-])cc1 + methane (C) → CCC#N + O=C=CCc1ccc([N+](=O)[O-])cc1 | 7 | -3 |
| N#CCC(=C=O)Cc1ccc([N+](=O)[O-])cc1 + chlorine (ClCl) → N#CCC(=C=O)Cc1ccc([N+](=O)[O-])cc1Cl + hydrogen chloride (Cl) | -120 | -116 |